## Proton affinities (calculated, isolated molecules, 298.15 K, ±0.6 kcal/mol)

### O=S(=O)(OCBr)c1ccccc1

ion formed: atom | proton affinity (kcal/mol)
O=S(=[OH+])(OCBr)c1ccccc1: O | 188.2
O=S(=O)([OH+]CBr)c1ccccc1: O | 177.4

### O=S(=O)(OCC1CCC1)c1ccccc1

O=S(=[OH+])(OCC1CCC1)c1ccccc1: O | 197.9
O=S(=O)([OH+]CC1CCC1)c1ccccc1: O | 187.3

### O=S(=O)(OCCF)c1ccccc1

O=S(=[OH+])(OCCF)c1ccccc1: O | 197.9
O=S(=O)([OH+]CCF)c1ccccc1: O | 183.7